Tautomers, calculated (isolated molecules, 298.15 K, ±0.6 kcal/mol)

{"tautomer_a": "CC=C1C=C(C(N)=O)N=C(CC)N1", "tautomer_b": "CCc1cc(C(N)=O)nc(CC)n1", "delta_h_a_to_b_kcal_per_mol": -15.7, "delta_g_a_to_b_kcal_per_mol": -15.3}
{"tautomer_a": "CC=C1N=C(CC)C=C(C(=N)O)N1", "tautomer_b": "CCc1cc(C(N)=O)nc(CC)n1", "delta_h_a_to_b_kcal_per_mol": -38.8, "delta_g_a_to_b_kcal_per_mol": -38.5}
{"tautomer_a": "CC=C1N=C(C(N)=O)C=C(CC)N1", "tautomer_b": "CCc1cc(C(N)=O)nc(CC)n1", "delta_h_a_to_b_kcal_per_mol": -21.9, "delta_g_a_to_b_kcal_per_mol": -21.4}
{"tautomer_a": "CC=C1N=C(C(=N)O)C=C(CC)N1", "tautomer_b": "CCc1cc(C(N)=O)nc(CC)n1", "delta_h_a_to_b_kcal_per_mol": -32.4, "delta_g_a_to_b_kcal_per_mol": -32.6}
{"tautomer_a": "C1=CC(=CCCC23CCCCCC2COC3)NC=N1", "tautomer_b": "c1cc(CCCC23CCCCCC2COC3)ncn1", "delta_h_a_to_b_kcal_per_mol": -18.9, "delta_g_a_to_b_kcal_per_mol": -18.7}
{"tautomer_a": "C1=CC(=CCCC23CCCCCC2COC3)N=CN1", "tautomer_b": "c1cc(CCCC23CCCCCC2COC3)ncn1", "delta_h_a_to_b_kcal_per_mol": -21.0, "delta_g_a_to_b_kcal_per_mol": -20.6}